## Isomers (calculated, gas phase, 298.15 K)

### C9H10N2O2 (±1 kJ/mol)

isomer: ΔH relative to the lowest isomer listed (kJ/mol)
O=C1N[C@H](CO)[C@H]1c1ccncc1: 0
O=C1N[C@H](CO)[C@@H]1c1ccncc1: 2

### C14H11NO (±1.1 kJ/mol)

C#CCCC(=O)/C=C/c1ccc(C#N)cc1: 0
C#CCCC(=O)/C=C\c1ccc(C#N)cc1: 18

### C6H10O3 (±1.7 kJ/mol)

CC(=O)CCCC(=O)O: 0
CC(=O)CCOC(C)=O: 37
C=C[C@H](CCO)C(=O)O: 91
C=C[C@H](COC)C(=O)O: 132
CC(=O)OCC[C@H]1CO1: 159
COC(=O)CC[C@H]1CO1: 167

### C15H19NO3 (±3 kJ/mol)

O=C(Oc1ccccn1)[C@H]1CO[C@@H]2CCCCC[C@@H]21: 0
O=C(O[C@H]1CC[C@@H]2NCC[C@@H]2OC1)c1ccccc1: 8
O=C(C[C@H]1C[C@H]2OCCCC[C@@H]12)c1cccc(O)n1: 57
COC(=O)c1cccc(CO[C@]23CCN[C@H]2CC3)c1: 95
COC1(/C=C/c2ccccc2[N+](=O)[O-])CCCCC1: 314
CC(C)[C@H](O)c1ccccc1/C=C/C1([N+](=O)[O-])CC1: 355

### C7H12O4 (±2 kJ/mol)

COCCC(=O)CCC(=O)O: 0
CC(=O)OCC(=O)CCCO: 4
CO/C(O)=C/C(=O)CCCO: 37
O=C(/C=C(\O)CO)CCCO: 50
COCCC(=O)CC(=O)OC: 57
O=C(O)CCO/C=C/CCO: 59
CC(=O)OCO/C=C\CCO: 76
COCCC(=O)/C=C(\O)CO: 92
CC(=O)O/C=C\OCCCO: 101
COCC(=O)C(=O)CCCO: 120
COCCO/C=C/C(=O)OC: 135
CC(C)CC(=O)CC(=O)OO: 209

### C7H12BClN4O7S (±1.3 kJ/mol)

CO[C@H](O[C@H]([C@H](Cl)c1[nH]nnc1C=O)S(N)(=O)=O)B(O)O: 0
CO[C@H](O[C@H]([C@@H](Cl)c1[nH]nnc1C=O)S(N)(=O)=O)B(O)O: 2
CO[C@H](O[C@@H]([C@@H](Cl)c1[nH]nnc1C=O)S(N)(=O)=O)B(O)O: 2
CO[C@H](O[C@@H]([C@H](Cl)c1[nH]nnc1C=O)S(N)(=O)=O)B(O)O: 9

### C6H10FNO2 (±0.8 kJ/mol)

O=C(O)[C@H]1CCC[C@H](F)N1: 0
O=C(O)[C@H]1CCC[C@@H](F)N1: 4

### C14H12ClNO (±1.1 kJ/mol)

O[C@H](/C=C/c1ccc(Cl)cc1)c1ccncc1: 0
O[C@H](/C=C\c1ccc(Cl)cc1)c1ccncc1: 11